## Calculated geometry and vibrations (isolated molecules, Å, at the energy minimum)

### O=CCCc1ccc(F)cc1, C9H9FO

20
O=CCCc1ccc(F)cc1
O 2.5217 -1.3715 -0.7526
C 1.9610 -1.9825 0.1246
C 0.4750 -2.2076 0.1889
C -0.3246 -1.3701 -0.8062
C -0.4556 0.0661 -0.3689
C -1.4824 0.4415 0.4979
C -1.6045 1.7502 0.9511
C -0.6785 2.6817 0.5204
F -0.7866 3.9509 0.9514
C 0.3504 2.3529 -0.3415
C 0.4554 1.0379 -0.7827
H 2.5456 -2.4445 0.9400
H 0.1474 -2.0240 1.2157
H 0.3253 -3.2788 0.0150
H 0.1605 -1.4206 -1.7800
H -1.3183 -1.8056 -0.9110
H -2.2044 -0.2980 0.8215
H -2.3983 2.0504 1.6187
H 1.0498 3.1132 -0.6559
H 1.2610 0.7585 -1.4465

Frequencies (harmonic, cm-1): 32, 76, 102, 153, 193, 253, 331, 393, 421, 427, 467, 540, 645, 668, 680, 725, 780, 831, 842, 856, 879, 953, 958, 982, 1025, 1036, 1077, 1115, 1178, 1197, 1232, 1248, 1264, 1320, 1338, 1370, 1386, 1420, 1450, 1454, 1489, 1553, 1644, 1659, 1781, 2930, 3020, 3058, 3066, 3112, 3171, 3201, 3214, 3216
Zero-point energy: 99.2 kcal/mol
Entropy at 298.15 K (vibrations below 60 cm^-1 counted as 60): 411.1 J/(mol K)
Rotational constants (GHz): 2.502, 0.611, 0.537

### Cl[C@H]1CO[C@H](c2ccccc2)C1, C10H11ClO

23
Cl[C@H]1CO[C@H](c2ccccc2)C1
Cl 0.8049 -3.8778 0.8153
C 1.6353 -2.2869 0.8225
C 2.0524 -1.8879 -0.5845
O 0.9708 -1.1450 -1.1370
C -0.0451 -0.9401 -0.1540
C -0.6395 0.4337 -0.2809
C -1.9604 0.6496 0.1051
C -2.5104 1.9259 0.0578
C -1.7436 2.9969 -0.3870
C -0.4273 2.7842 -0.7840
C 0.1237 1.5089 -0.7301
C 0.6581 -1.1835 1.1803
H 2.4722 -2.3858 1.5055
H 2.2658 -2.7486 -1.2143
H 2.9386 -1.2485 -0.5357
H -0.8317 -1.6881 -0.2933
H -2.5623 -0.1865 0.4388
H -3.5370 2.0816 0.3585
H -2.1710 3.9884 -0.4328
H 0.1693 3.6118 -1.1413
H 1.1396 1.3350 -1.0553
H -0.0214 -1.4481 1.9856
H 1.2191 -0.2892 1.4607

Frequencies (harmonic, cm-1): 26, 39, 82, 110, 206, 266, 330, 352, 381, 410, 524, 585, 626, 645, 674, 711, 765, 768, 850, 862, 907, 935, 940, 968, 978, 990, 1006, 1018, 1049, 1072, 1085, 1099, 1134, 1172, 1189, 1194, 1228, 1246, 1262, 1296, 1313, 1320, 1348, 1357, 1391, 1403, 1478, 1488, 1521, 1534, 1635, 1655, 3020, 3023, 3053, 3110, 3138, 3141, 3168, 3182, 3192, 3201, 3209
Zero-point energy: 118.5 kcal/mol
Entropy at 298.15 K (vibrations below 60 cm^-1 counted as 60): 425.7 J/(mol K)
Rotational constants (GHz): 2.322, 0.413, 0.374

### N[C@H](C=O)C(=O)NCCC(=O)O, C6H10N2O4

22
N[C@H](C=O)C(=O)NCCC(=O)O
N 0.5313 -0.8850 2.2819
C 1.5976 -0.6427 1.3376
C 2.7232 0.1523 1.9752
O 2.7626 0.3778 3.1593
C 1.1691 0.1349 0.0887
O 1.9539 0.2951 -0.8354
N -0.0774 0.6267 0.1321
C -0.6314 1.3665 -0.9786
C -1.2057 0.4521 -2.0471
C -2.3706 -0.3436 -1.5311
O -2.8852 -0.2096 -0.4502
O -2.8011 -1.2471 -2.4318
H 0.2586 -1.8551 2.2978
H 0.8490 -0.6264 3.2093
H 2.0635 -1.5544 0.9494
H 3.4917 0.5153 1.2796
H -0.6464 0.3545 0.9190
H -1.4035 2.0278 -0.5931
H 0.1659 1.9653 -1.4129
H -1.5501 1.0285 -2.9077
H -0.4430 -0.2341 -2.4148
H -3.5521 -1.6989 -2.0270

Frequencies (harmonic, cm-1): 23, 40, 54, 59, 108, 133, 171, 245, 257, 277, 316, 334, 404, 491, 507, 540, 589, 625, 666, 668, 732, 751, 809, 845, 876, 903, 969, 1008, 1009, 1089, 1140, 1155, 1178, 1202, 1231, 1265, 1278, 1307, 1344, 1377, 1395, 1413, 1430, 1464, 1480, 1563, 1654, 1734, 1778, 1811, 3014, 3030, 3061, 3085, 3111, 3142, 3499, 3592, 3614, 3773
Zero-point energy: 109.5 kcal/mol
Entropy at 298.15 K (vibrations below 60 cm^-1 counted as 60): 472.9 J/(mol K)
Rotational constants (GHz): 1.990, 0.436, 0.398

### N/C=C/C(=O)CC1CCC1, C8H13NO

23
N/C=C/C(=O)CC1CCC1
N -0.5185 -4.6785 0.5319
C -0.0687 -3.4811 0.0652
C -0.6511 -2.2804 0.2448
C 0.0026 -1.0771 -0.2789
O 1.0544 -1.1082 -0.8980
C -0.7115 0.2324 -0.0095
C 0.0261 1.4424 -0.5244
C 1.3461 1.8616 0.1581
C 0.9214 3.3346 -0.0314
C -0.5345 2.8422 -0.1856
H -1.4579 -4.7440 0.8776
H -0.1351 -5.5179 0.1437
H 0.8733 -3.5123 -0.4680
H -1.5906 -2.1793 0.7736
H -0.8678 0.3134 1.0718
H -1.7118 0.1636 -0.4504
H 0.1897 1.3503 -1.5986
H 2.2738 1.5219 -0.2928
H 1.3378 1.5818 1.2132
H 1.3012 3.7350 -0.9702
H 1.1397 4.0388 0.7679
H -1.0462 2.8277 0.7781
H -1.1724 3.3331 -0.9182

Frequencies (harmonic, cm-1): 32, 67, 92, 115, 164, 207, 216, 296, 320, 332, 417, 442, 512, 568, 628, 715, 772, 803, 809, 890, 914, 931, 938, 964, 987, 1017, 1035, 1068, 1103, 1125, 1154, 1202, 1220, 1254, 1257, 1267, 1275, 1290, 1297, 1326, 1333, 1388, 1422, 1456, 1483, 1490, 1518, 1645, 1681, 1743, 3010, 3045, 3047, 3050, 3066, 3074, 3108, 3123, 3137, 3171, 3187, 3612, 3735
Zero-point energy: 125.1 kcal/mol
Entropy at 298.15 K (vibrations below 60 cm^-1 counted as 60): 429.0 J/(mol K)
Rotational constants (GHz): 4.795, 0.506, 0.480

### CN(c1ccccn1)[C@]1(C(F)(F)F)CC[C@]2(O)CCC[C@H]2S1, C15H19F3N2OS

41
CN(c1ccccn1)[C@]1(C(F)(F)F)CC[C@]2(O)CCC[C@H]2S1
C 1.3112 -1.7815 -1.6507
N 0.0467 -1.5554 -0.9542
C -0.8893 -0.7906 -1.6694
C -2.2566 -1.0920 -1.6210
C -3.1364 -0.3062 -2.3429
C -2.6349 0.7253 -3.1313
C -1.2612 0.9035 -3.1657
N -0.3990 0.1780 -2.4461
C 0.0146 -1.6477 0.4985
C -0.2301 -3.1203 0.8846
F -0.2285 -3.3079 2.2071
F -1.4220 -3.5285 0.4310
F 0.6879 -3.9404 0.3698
C -1.0787 -0.8050 1.1856
C -0.9421 0.7130 1.0490
C 0.3863 1.2202 1.5771
O 0.4877 1.0190 2.9815
C 0.6963 2.6878 1.3288
C 2.2264 2.7873 1.5012
C 2.7786 1.3531 1.2923
C 1.5547 0.5485 0.8556
S 1.6534 -1.2057 1.2475
H 1.0826 -1.9647 -2.6971
H 1.9911 -0.9308 -1.5950
H 1.8021 -2.6557 -1.2386
H -2.6007 -1.9430 -1.0545
H -4.1966 -0.5149 -2.3156
H -3.2847 1.3542 -3.7210
H -0.8216 1.6701 -3.7911
H -2.0562 -1.1127 0.8231
H -1.0470 -1.0674 2.2424
H -1.0524 1.0217 0.0090
H -1.7501 1.1765 1.6170
H 0.7500 0.0998 3.1198
H 0.4031 2.9455 0.3098
H 0.1455 3.3268 2.0166
H 2.6573 3.4885 0.7896
H 2.4736 3.1391 2.4996
H 3.5732 1.3051 0.5507
H 3.1718 0.9585 2.2282
H 1.3942 0.6492 -0.2213

Frequencies (harmonic, cm-1): 29, 60, 65, 71, 87, 100, 125, 151, 177, 206, 211, 229, 240, 244, 258, 290, 298, 339, 351, 368, 382, 397, 411, 424, 432, 463, 478, 516, 538, 545, 567, 586, 604, 629, 650, 671, 724, 730, 765, 769, 787, 809, 844, 873, 901, 908, 918, 935, 957, 974, 984, 1006, 1013, 1020, 1026, 1030, 1065, 1077, 1084, 1106, 1116, 1117, 1144, 1160, 1166, 1177, 1188, 1203, 1220, 1232, 1239, 1252, 1271, 1276, 1282, 1292, 1306, 1314, 1328, 1336, 1348, 1359, 1362, 1383, 1394, 1412, 1463, 1475, 1482, 1487, 1494, 1498, 1500, 1503, 1516, 1519, 1613, 1638, 3042, 3044, 3052, 3056, 3066, 3078, 3082, 3105, 3108, 3116, 3123, 3131, 3133, 3172, 3173, 3192, 3214, 3226, 3724
Zero-point energy: 207.9 kcal/mol
Entropy at 298.15 K (vibrations below 60 cm^-1 counted as 60): 595.8 J/(mol K)
Rotational constants (GHz): 0.323, 0.280, 0.192